# Bond lengths and angles, calculated (gas phase, atoms numbered as in the SMILES, hydrogens last)

## COc1nc(C(F)(F)F)ncc1F

bond	length (Å)
C1-O2	1.435
O2-C3	1.323
C3:N4	1.317
N4:C5	1.338
C5-C6	1.519
C6-F7	1.323
C6-F8	1.336
C6-F9	1.336
C5:N10	1.313
N10:C11	1.348
C11:C12	1.367
C12-F13	1.328
C12:C3	1.406

angle	value (degrees)
C1-O2-C3	115.9
O2-C3-N4	121.6
O2-C3-C12	118.2
N4-C3-C12	120.2
C3-N4-C5	116.5
N4-C5-C6	113.9
N4-C5-N10	128.3
C6-C5-N10	117.8
C5-C6-F7	112.2
C5-C6-F8	110.5
C5-C6-F9	110.4
F7-C6-F8	108.1
F7-C6-F9	108.0
F8-C6-F9	107.4

## COc1nc([C@H](N)OC)ns1

bond	length (Å)
C1-O2	1.436
O2-C3	1.322
C3:N4	1.301
N4:C5	1.372
C5-C6	1.505
C6-N7	1.425
C6-O8	1.425
O8-C9	1.415
C5:N10	1.308
N10:S11	1.662
S11:C3	1.725

angle	value (degrees)
C1-O2-C3	114.7
O2-C3-N4	126.2
O2-C3-S11	120.8
N4-C3-S11	113.0
C3-N4-C5	107.6
N4-C5-C6	119.1
N4-C5-N10	120.2
C6-C5-N10	120.6
C5-C6-N7	109.2
C5-C6-O8	109.8
N7-C6-O8	110.6
C6-O8-C9	112.9
C5-N10-S11	107.7
N10-S11-C3	91.5

## COc1nc(C(O)(C(F)(F)F)C(F)(F)F)c(F)c(C(N)=O)c1S

bond	length (Å)
C1-O2	1.427
O2-C3	1.337
C3:N4	1.308
N4:C5	1.344
C5-C6	1.533
C6-O7	1.389
C6-C8	1.548
C8-F9	1.334
C8-F10	1.332
C8-F11	1.327
C6-C12	1.552
C12-F13	1.331
C12-F14	1.324
C12-F15	1.334
C5:C16	1.371
C16-F17	1.341
C16:C18	1.406
C18-C19	1.508
C19-N20	1.349
C19=O21	1.221
C18:C22	1.394
C22-S23	1.745
C22:C3	1.421

angle	value (degrees)
C1-O2-C3	116.7
O2-C3-N4	120.3
O2-C3-C22	115.7
N4-C3-C22	124.0
C3-N4-C5	120.0
N4-C5-C6	113.0
N4-C5-C16	119.8
C6-C5-C16	127.2
C5-C6-O7	109.6
C5-C6-C8	109.2
C5-C6-C12	113.5
O7-C6-C8	107.5
O7-C6-C12	105.8
C8-C6-C12	111.0

## COc1nc(C)c(N(O)CNN/C=N/O)c(SC)c1F

bond	length (Å)
C1-O2	1.426
O2-C3	1.341
C3:N4	1.313
N4:C5	1.348
C5-C6	1.500
C5:C7	1.386
C7-N8	1.426
N8-O9	1.430
N8-C10	1.454
C10-N11	1.447
N11-N12	1.408
N12-C13	1.368
C13=N14	1.279
N14-O15	1.416
C7:C16	1.418
C16-S17	1.752
S17-C18	1.807
C16:C19	1.379
C19-F20	1.340
C19:C3	1.401

angle	value (degrees)
C1-O2-C3	115.7
O2-C3-N4	120.7
O2-C3-C19	116.3
N4-C3-C19	123.0
C3-N4-C5	119.0
N4-C5-C6	114.9
N4-C5-C7	121.6
C6-C5-C7	123.5
C5-C7-N8	125.0
C5-C7-C16	119.9
N8-C7-C16	115.1
C7-N8-O9	111.0
C7-N8-C10	115.2
O9-N8-C10	108.3

## COc1nc(C)cc(OC(F)(F)F)c1Br

bond	length (Å)
C1-O2	1.428
O2-C3	1.336
C3:N4	1.317
N4:C5	1.346
C5-C6	1.497
C5:C7	1.382
C7:C8	1.393
C8-O9	1.386
O9-C10	1.352
C10-F11	1.329
C10-F12	1.317
C10-F13	1.335
C8:C14	1.378
C14-Br15	1.868
C14:C3	1.409

angle	value (degrees)
C1-O2-C3	116.2
O2-C3-N4	119.9
O2-C3-C14	116.8
N4-C3-C14	123.3
C3-N4-C5	119.1
N4-C5-C6	116.0
N4-C5-C7	122.2
C6-C5-C7	121.8
C5-C7-C8	118.0
C7-C8-O9	120.4
C7-C8-C14	120.6
O9-C8-C14	118.8
C8-O9-C10	116.7
O9-C10-F11	112.3